# Reaction thermochemistry, computed (gas phase, 298.15 K, machine-learned potential, ±3 kJ/mol)

| reaction | type | reaction enthalpy (kJ/mol) |
| --- | --- | --- |
| NPCc1cccs1 + ClCl (chlorine) = NPCc1sccc1Cl + Cl (hydrogen chloride) | chlorination of the aromatic ring | -119 |
| NPCc1cccs1 + ClCl (chlorine) = NPC(Cl)c1cccs1 + Cl (hydrogen chloride) | chlorination of a saturated carbon | -116 |
| CC(=O)Nc1cscc1C=O + ClCl (chlorine) = CC(=O)Nc1c(C=O)csc1Cl + Cl (hydrogen chloride) | chlorination of the aromatic ring | -79 |
| CC(=O)Nc1cscc1C=O + C (methane) = CC (ethane) + O=CNc1cscc1C=O | exchange of groups with methane | 38 |
| C[Si](C)(C)C(=O)CCC(=O)[Si](C)(C)C + C (methane) = CCCC(=O)[Si](C)(C)C + C[Si](C)(C)C=O | exchange of groups with methane | 59 |
| C[Si](C)(C)C(=O)CCC(=O)[Si](C)(C)C + NO (hydroxylamine) = C[Si](C)(C)C(=O)CCC(=NO)[Si](C)(C)C + O (water) | oxime formation | -68 |
| COc1ccc(NC(=O)N[Si](C)(C)C)cc1 + O (water) = COc1ccc(NC(=O)O)cc1 + C[Si](C)(C)N | hydrolysis of the C(=O)-N bond | 16 |
| COc1ccc(NC(=O)N[Si](C)(C)C)cc1 + ClCl (chlorine) = COc1ccc(NC(=O)N[Si](C)(C)C)c(Cl)c1 + Cl (hydrogen chloride) | chlorination of the aromatic ring | -125 |
| OCC=CC[SiH3] + Cl (hydrogen chloride) = OCCC(Cl)C[SiH3] | addition of hydrogen chloride to the C=C bond | -61 |
| OCC=CC[SiH3] + C (methane) = C=CCO (allyl alcohol) + CC[SiH3] | exchange of groups with methane | 27 |
| CCC=Cc1cccc(CCl)c1 + ClCl (chlorine) = CCC=Cc1cccc(C(Cl)Cl)c1 + Cl (hydrogen chloride) | chlorination of a saturated carbon | -109 |
| CCC=Cc1cccc(CCl)c1 + O[N+](=O)[O-] (nitric acid) = CCC=Cc1cc(CCl)ccc1[N+](=O)[O-] + O (water) | nitration of the aromatic ring with nitric acid | -112 |